Effects of one substituent, computed (isolated molecules, 298.15 K, ±0.5 kcal/mol)

Deprotonation enthalpy:

| substituent | molecule | product | deprotonation enthalpy (kcal/mol) |
| --- | --- | --- | --- |
| fluoro | CCCOC(=O)C(O)F | CCCOC(=O)C([O-])F | 347.3 |
| cyano | CCCOC(=O)C(O)C#N | CCCOC(=O)C([O-])C#N | 349.7 |
| acetamido | CCCOC(=O)C(O)NC(C)=O | CCCOC(=O)C([O-])NC(C)=O | 354.3 |
| trifluoromethyl | CCCOC(=O)C(O)C(F)(F)F | CCCOC(=O)C([O-])C(F)(F)F | 355.1 |
| carbamoyl | CCCOC(=O)C(O)C(N)=O | CCCOC(=O)C([O-])C(N)=O | 355.7 |
| hydroxy | CCCOC(=O)C(O)O | CCCOC(=O)C([O-])O | 356.4 |
| formyl | CCCOC(=O)C(O)C=O | CCCOC(=O)C([O-])C=O | 357.9 |
| methoxy | CCCOC(=O)C(O)OC | CCCOC(=O)C([O-])OC | 359.7 |
| hydroxymethyl | CCCOC(=O)C(O)CO | CCCOC(=O)C([O-])CO | 359.8 |
| methoxycarbonyl | CCCOC(=O)C(O)C(=O)OC | CCCOC(=O)C([O-])C(=O)OC | 361.8 |
| phenyl | CCCOC(=O)C(O)c1ccccc1 | CCCOC(=O)C([O-])c1ccccc1 | 362.9 |
| amino | CCCOC(=O)C(N)O | CCCOC(=O)C(N)[O-] | 363.5 |
| aminomethyl | CCCOC(=O)C(O)CN | CCCOC(=O)C([O-])CN | 363.6 |
| benzyl | CCCOC(=O)C(O)Cc1ccccc1 | CCCOC(=O)C([O-])Cc1ccccc1 | 365.1 |
| vinyl | C=CC(O)C(=O)OCCC | C=CC([O-])C(=O)OCCC | 366.7 |
| tert-butyl | CCCOC(=O)C(O)C(C)(C)C | CCCOC(=O)C([O-])C(C)(C)C | 366.9 |
| ethyl | CCCOC(=O)C(O)CC | CCCOC(=O)C([O-])CC | 367.2 |
| methyl | CCCOC(=O)C(C)O | CCCOC(=O)C(C)[O-] | 368.1 |
| isopropyl | CCCOC(=O)C(O)C(C)C | CCCOC(=O)C([O-])C(C)C | 368.7 |
| H | CCCOC(=O)CO | CCCOC(=O)C[O-] | 368.7 |

| substituent | molecule | product | deprotonation enthalpy (kcal/mol) |
| --- | --- | --- | --- |
| cyano | COC(C)(O)CC#N | COC(C)([O-])CC#N | 351.2 |
| hydroxy | COC(C)(O)CO | COC(C)([O-])CO | 355.9 |
| chloro | COC(C)(O)CCl | COC(C)([O-])CCl | 355.9 |
| fluoro | COC(C)(O)CF | COC(C)([O-])CF | 359.0 |
| phenyl | COC(C)(O)Cc1ccccc1 | COC(C)([O-])Cc1ccccc1 | 360.0 |
| vinyl | C=CCC(C)(O)OC | C=CCC(C)([O-])OC | 362.6 |
| H | COC(C)(C)O | COC(C)(C)[O-] | 365.9 |

Proton affinity:

| substituent | molecule | product | proton affinity (kcal/mol) |
| --- | --- | --- | --- |
| cyano | N#Cc1ccc(C=O)nn1 | N#Cc1ccc(C=O)n[nH+]1 | 199.0 |
| nitro | O=Cc1ccc([N+](=O)[O-])nn1 | O=Cc1ccc([N+](=O)[O-])[nH+]n1 | 199.2 |
| fluoro | O=Cc1ccc(F)nn1 | O=Cc1ccc(F)[nH+]n1 | 202.7 |
| methylsulfonyl | CS(=O)(=O)c1ccc(C=O)nn1 | CS(=O)(=O)c1ccc(C=O)n[nH+]1 | 205.9 |
| formyl | O=Cc1ccc(C=O)nn1 | O=Cc1ccc(C=O)[nH+]n1 | 206.7 |
| bromo | O=Cc1ccc(Br)nn1 | O=Cc1ccc(Br)[nH+]n1 | 208.7 |
| hydroxy | O=Cc1ccc(O)nn1 | O=Cc1ccc(O)[nH+]n1 | 209.0 |
| acetyl | CC(=O)c1ccc(C=O)nn1 | CC(=O)c1ccc(C=O)n[nH+]1 | 211.2 |
| methoxycarbonyl | COC(=O)c1ccc(C=O)nn1 | COC(=O)c1ccc(C=O)n[nH+]1 | 215.5 |
| methylthio | CSc1ccc(C=O)nn1 | CSc1ccc(C=O)n[nH+]1 | 216.3 |
| methyl | Cc1ccc(C=O)nn1 | Cc1ccc(C=O)n[nH+]1 | 217.2 |
| acetoxy | CC(=O)Oc1ccc(C=O)nn1 | CC(=O)Oc1ccc(C=O)n[nH+]1 | 217.2 |
| vinyl | C=Cc1ccc(C=O)nn1 | C=Cc1ccc(C=O)n[nH+]1 | 217.3 |
| ethyl | CCc1ccc(C=O)nn1 | CCc1ccc(C=O)n[nH+]1 | 218.5 |
| hydroxymethyl | O=Cc1ccc(CO)nn1 | O=Cc1ccc(CO)[nH+]n1 | 218.9 |
| amino | Nc1ccc(C=O)nn1 | Nc1ccc(C=O)n[nH+]1 | 219.0 |
| cyclopropyl | O=Cc1ccc(C2CC2)nn1 | O=Cc1ccc(C2CC2)[nH+]n1 | 219.7 |
| tert-butyl | CC(C)(C)c1ccc(C=O)nn1 | CC(C)(C)c1ccc(C=O)n[nH+]1 | 221.6 |
| aminomethyl | NCc1ccc(C=O)nn1 | NCc1ccc(C=O)n[nH+]1 | 224.5 |
| dimethylamino | CN(C)c1ccc(C=O)nn1 | CN(C)c1ccc(C=O)n[nH+]1 | 226.4 |